Geometry (calculated, gas phase, Å, at the energy minimum)

56
C19H33NO3
H 0.2678 -1.5537 -0.4750
H -0.3393 4.0521 -6.2046
H 4.6248 -0.2566 2.8821
H -1.1976 -1.0942 2.1521
H 1.7559 -3.2534 1.7557
C -2.5743 1.1876 -1.6529
C 1.4050 0.6827 0.6031
C 3.3519 -1.9262 2.3674
H -2.0159 3.5323 -6.1205
H 1.8627 -0.0715 -0.0400
H -0.7133 2.3357 -5.9623
C 0.4498 1.7603 -1.4285
H 4.1554 -2.5380 1.9548
H 2.1892 -2.0490 0.5624
H 2.8424 1.4759 2.7661
C -1.0302 3.6384 -4.2420
H -0.2317 2.0224 0.5857
C 2.5770 0.4179 2.8215
O -0.6567 -3.0394 1.7817
H 0.4839 0.7518 2.5331
C -1.0353 0.1489 -0.1484
H -2.4482 -2.8952 2.7817
C 2.0442 -2.2104 1.6334
O -1.6368 0.1470 -1.4402
C -1.0194 3.3522 -5.7244
C -0.4417 -1.6483 1.5747
H -0.2841 3.7610 -1.7746
H 3.2391 -2.2170 3.4164
H 0.8348 -1.5356 3.2370
H -1.4329 -1.9085 -0.2948
C 0.1185 1.1996 -0.0448
H -3.1544 -5.1942 2.1360
C 0.9217 -1.3183 2.1658
H -1.8120 0.4049 0.5852
C -2.1154 -4.8879 2.0217
H -1.5528 -5.2329 2.8871
H 1.4142 2.2693 -1.3869
H -2.5856 -3.0410 1.0258
H 2.4091 0.1849 3.8773
H -2.6500 3.3193 -1.8614
C 3.7210 -0.4478 2.3018
C -2.0215 -3.3865 1.8991
H -2.8837 1.0792 -2.6918
C -1.9970 2.5701 -1.4114
H -3.4556 1.0319 -1.0199
H 0.5685 0.9174 -2.1120
H -1.7072 -5.3652 1.1329
O -1.3827 4.7181 -3.7957
H 2.1042 1.5238 0.6095
H 3.9491 -0.1736 1.2681
C -0.5941 2.7392 -1.9936
H -0.4046 1.7323 -3.8531
H -1.9631 2.7863 -0.3425
C 1.2774 0.1715 2.0461
N -0.6076 2.6261 -3.4432
C -0.6230 -1.2959 0.0992
SMILES: CCO[C@@H]1C[C@@H]2OCC[C@H](NC(C)=O)C[C@@H]2C[C@@H]2CCCC[C@@H]21

25
C8H14OS2
H 1.8553 -2.9840 0.9899
H 0.2195 -3.6482 1.2651
H 1.1526 1.7296 1.2855
H 0.2666 3.6495 2.5990
H -1.2269 3.6107 1.6506
C -0.0206 0.8635 -0.9060
H -0.8200 2.2566 2.7069
H 0.7614 3.0845 0.2199
H 1.6448 -0.5010 -1.2022
C 0.3285 2.3396 0.8993
C -1.3148 -1.1251 -1.4555
H 0.6099 1.5729 -1.4539
H -0.8507 0.4080 -2.8532
C -0.4079 3.0066 2.0352
C 1.0853 -3.6482 0.6052
H -1.7811 -1.7974 -2.1629
C -0.1194 -1.5774 -0.6957
H 1.2018 -0.3069 0.4955
O -0.5961 1.5375 0.1935
H -2.0529 0.9222 -1.6622
S 0.5743 -3.1720 -1.0528
S -1.6533 -1.5203 0.2843
H 1.4870 -4.6559 0.5341
C -1.1479 0.3364 -1.8043
C 0.8046 -0.3813 -0.5153
SMILES: CCO[C@@H]1C[C@@H]2S[C@]2(SC)C1

41
C16H20N2OS2
C -1.2474 -1.5429 3.6476
H -3.4376 1.6098 0.7278
H -0.7481 0.4053 2.8659
H 0.2659 -1.9684 -0.3029
C 2.6139 0.9170 0.9933
H 4.3077 1.4075 -1.9402
H 1.5315 -2.6161 -1.3546
C -3.0970 0.7242 0.1992
C -1.5045 -0.3762 2.7271
H -2.2395 -1.1762 -1.0434
H -1.2777 -1.2162 4.6858
N 2.6226 1.4940 2.2538
H -1.8346 -1.1283 -3.8010
S 4.4112 2.7336 0.8423
H -0.0700 0.6610 -2.1165
C 0.9376 -1.7268 -1.1355
H 2.7889 -0.4280 -2.6159
C -1.6471 0.1803 0.4628
H 3.6979 3.0311 3.1755
H -1.2001 0.4715 -4.1895
S -3.2692 0.5962 -2.8959
H -0.3275 -2.1812 -2.6529
C 3.5240 1.4639 0.0761
H -0.9549 1.0094 0.6512
H 1.0603 -0.5435 1.3008
C 2.7630 -0.0450 -1.6047
N 0.2124 -1.3767 -2.3575
H -2.4860 0.0681 2.9236
H -0.2675 -1.9737 3.4495
C 1.8456 -0.6078 -0.6958
H -3.8112 -0.0922 0.2962
H -2.0006 -2.3146 3.5025
O -1.4545 -0.8477 1.3879
C -1.6372 -0.1340 -3.4007
C 1.7715 -0.1281 0.5989
C -1.6482 -0.2532 -1.0090
H -2.0272 1.8281 -1.2866
C 3.6071 0.9847 -1.2346
C -0.6817 -0.2431 -2.1749
C 3.5065 2.4365 2.2951
C -2.5982 0.8976 -1.2510
SMILES: CCO[C@@H]1C[C@@H]2SC[C@H](NCc3ccc4scnc4c3)[C@H]21

41
C16H20N2OS2
C -2.2957 -1.3553 0.5312
S -3.6374 -4.6355 2.1634
C -2.8946 -2.5884 0.8176
C -2.1463 -2.4356 3.1356
C -0.1373 3.9395 -2.8914
H -1.4679 1.4310 1.8513
H 2.1599 1.9011 -0.3888
H 0.1638 4.8916 -3.3255
H -2.0849 -2.8459 4.1332
C 2.7026 -0.1894 1.3303
H 0.3212 -0.4159 -1.1060
C 1.2438 -0.0893 -0.6275
O 0.6162 2.0073 -1.7394
H -1.0219 -0.6758 3.5918
C 2.6973 0.6082 -2.0894
H 2.2849 0.5096 -3.0943
C -2.8162 -3.1166 2.1148
C -0.9794 0.6553 1.2586
H -4.5704 -5.2081 -0.0378
H 1.5103 3.8478 -1.4991
C 1.6685 1.2881 -1.1565
C 1.0543 3.2381 -2.2884
H -1.1213 0.9131 0.2028
H -2.3574 -0.9553 -0.4723
H 2.8693 -0.6831 2.2842
C -1.6346 -0.6728 1.5349
N 0.4287 0.6358 1.6567
H 2.3971 -1.6101 -1.8593
H 3.0000 0.8565 1.4276
H -0.8921 4.1268 -2.1303
H 0.8070 1.5712 1.5638
S 3.6938 -1.0163 0.0585
C -1.5621 -1.2221 2.8307
H 0.8904 -1.3025 1.0924
N -3.5797 -3.3693 -0.0993
H 1.8216 3.0518 -3.0475
C 2.5081 -0.6970 -1.2824
C 1.2457 -0.2902 0.8854
H 3.7026 1.0202 -2.1334
C -4.0072 -4.4442 0.4766
H -0.5808 3.3258 -3.6728
SMILES: CCO[C@@H]1C[C@H]2SC[C@@H](NCc3ccc4scnc4c3)[C@@H]12

34
C9H18N4O2S
H -3.0269 0.3898 -2.2078
H -1.7055 1.9062 1.5694
H -0.0918 -4.4780 1.3615
C -0.5806 0.9487 -0.0494
C -0.2340 -0.9504 1.2896
O 2.6776 2.0153 0.3889
C -1.3864 -0.2097 1.9700
H -1.0425 0.1754 2.9298
C 2.3612 2.0645 -0.7906
H 2.9798 1.7347 -2.7320
N 1.0876 2.3465 -1.2164
H 0.4995 -1.3372 2.0001
H 0.8241 1.9857 -2.1194
H 1.4159 -4.5570 0.4396
C -1.7207 0.9597 1.0304
H 4.1523 1.5051 -1.5096
H -0.3374 -3.3801 -0.8593
H -0.7696 3.0174 -0.5815
O -0.7970 -2.0146 0.5428
H -1.1489 -0.5333 -1.2761
H 0.4096 2.7114 0.6943
H -2.4747 2.0151 -1.7727
N 0.4156 0.0030 0.4141
C 0.1765 -2.8712 -0.0449
H -2.2337 -0.8691 2.1405
N -1.1284 0.4796 -1.3312
C -2.4744 0.9688 -1.4735
S -3.3036 0.8113 0.1626
H 0.9784 -2.2665 -0.4748
C 0.0142 2.3370 -0.2472
N 3.2835 1.9165 -1.7940
H 1.2548 -3.4064 1.7604
C 0.7195 -3.8860 0.9423
H 1.2062 0.4678 0.8440
SMILES: CCO[C@@H]1C[C@@H]2SCN[C@]2(CNC(N)=O)N1